# Deprotonation enthalpies, calculated (gas phase, 298.15 K, ±0.5 kcal/mol)

## CC(C=O)CCO

ion formed	atom	deprotonation enthalpy (kcal/mol)
C[C-](C=O)CCO	C	351.8

## C=Cc1ccc2nc(C=O)[nH]c2c1

ion formed	atom	deprotonation enthalpy (kcal/mol)
C=Cc1ccc2nc(C=O)[n-]c2c1	N	332.2